Computed conformers (isolated molecules, atoms numbered as in the SMILES, hydrogens last, ±0.4 kJ/mol):

CCC/C=C/CP(=O)(OC)OC

| conformer | shape | energy above the lowest (kJ/mol) |
| --- | --- | --- |
| 1 | C1-C2-C3-C4 180°; C2-C3-C4-C5 0°; C4-C5-C6-P7 113°; C5-C6-P7-O8 59°; C6-P7-O9-C10 -176° | 0.00 |
| 2 | C1-C2-C3-C4 61°; C2-C3-C4-C5 107°; C4-C5-C6-P7 108°; C5-C6-P7-O8 54°; C6-P7-O9-C10 104° | 0.18 |
| 3 | C1-C2-C3-C4 -62°; C2-C3-C4-C5 116°; C4-C5-C6-P7 114°; C5-C6-P7-O8 55°; C6-P7-O9-C10 170° | 0.73 |
| 4 | C1-C2-C3-C4 66°; C2-C3-C4-C5 -117°; C4-C5-C6-P7 119°; C5-C6-P7-O8 52°; C6-P7-O9-C10 171° | 2.86 |
| 5 | C1-C2-C3-C4 178°; C2-C3-C4-C5 118°; C4-C5-C6-P7 121°; C5-C6-P7-O8 180°; C6-P7-O9-C10 -176° | 3.51 |

CCC/C=C\CP(=O)(OC)OC

| conformer | shape | energy above the lowest (kJ/mol) |
| --- | --- | --- |
| 1 | C1-C2-C3-C4 178°; C2-C3-C4-C5 108°; C4-C5-C6-P7 98°; C5-C6-P7-O8 58°; C6-P7-O9-C10 -176° | 0.00 |
| 2 | C1-C2-C3-C4 179°; C2-C3-C4-C5 101°; C4-C5-C6-P7 99°; C5-C6-P7-O8 58°; C6-P7-O9-C10 -176° | 0.18 |
| 3 | C1-C2-C3-C4 60°; C2-C3-C4-C5 93°; C4-C5-C6-P7 -114°; C5-C6-P7-O8 -58°; C6-P7-O9-C10 -103° | 0.71 |
| 4 | C1-C2-C3-C4 -68°; C2-C3-C4-C5 112°; C4-C5-C6-P7 85°; C5-C6-P7-O8 -71°; C6-P7-O9-C10 -103° | 0.79 |
| 5 | C1-C2-C3-C4 -72°; C2-C3-C4-C5 108°; C4-C5-C6-P7 -123°; C5-C6-P7-O8 57°; C6-P7-O9-C10 -96° | 4.03 |

Fc1snnc1OC(F)(F)F

| conformer | shape | energy above the lowest (kJ/mol) |
| --- | --- | --- |
| 1 | N5-C6-O7-C8 1°; C6-O7-C8-F9 180° | 0.00 |
| 2 | N5-C6-O7-C8 -180°; C6-O7-C8-F9 -180° | 3.90 |

CC#CCOCOCCl

| conformer | shape | energy above the lowest (kJ/mol) |
| --- | --- | --- |
| 1 | C3-C4-O5-C6 -66°; C4-O5-C6-O7 -68°; O5-C6-O7-C8 -65°; C6-O7-C8-Cl9 -74° | 0.00 |
| 2 | C3-C4-O5-C6 -92°; C4-O5-C6-O7 64°; O5-C6-O7-C8 62°; C6-O7-C8-Cl9 73° | 3.54 |
| 3 | C3-C4-O5-C6 -178°; C4-O5-C6-O7 69°; O5-C6-O7-C8 67°; C6-O7-C8-Cl9 75° | 4.64 |
| 4 | C3-C4-O5-C6 64°; C4-O5-C6-O7 67°; O5-C6-O7-C8 66°; C6-O7-C8-Cl9 -93° | 5.79 |
| 5 | C3-C4-O5-C6 61°; C4-O5-C6-O7 70°; O5-C6-O7-C8 -176°; C6-O7-C8-Cl9 74° | 10.41 |